## Reaction enthalpies from bond strengths (calculated, gas phase, 298.15 K, bond dissociation enthalpies in kJ/mol, ±1.8 kJ/mol)

c1ccc(CPOc2ccccc2)cc1 + C -> CPOc1ccccc1 + Cc1ccccc1; broken P-C in c1ccc(CPOc2ccccc2)cc1 252.7, C-H in C 438.0; formed P-C in CPOc1ccccc1 299.9, C-H in Cc1ccccc1 374.7; ΔH 690.7 - 674.6 = 16.1 kJ/mol

[C-]#[N+]CC + ClCl -> [C-]#[N+]C(C)Cl + Cl; broken C-H in [C-]#[N+]CC 389.7, Cl-Cl in ClCl 242.0; formed C-Cl in [C-]#[N+]C(C)Cl 309.1, H-Cl in Cl 431.1; ΔH 631.7 - 740.2 = -108.5 kJ/mol

[C-]#[N+]CC#N + CCl -> C + [C-]#[N+]C(Cl)C#N; broken H-C in [C-]#[N+]CC#N 367.9, C-Cl in CCl 349.7; formed H-C in C 438.0, C-Cl in [C-]#[N+]C(Cl)C#N 260.6; ΔH 717.6 - 698.6 = 19.0 kJ/mol

[C-]#[N+]CC(=C)C + F -> C=C(C)F + [C-]#[N+]C; broken C-C in [C-]#[N+]CC(=C)C 390.0, F-H in F 570.3; formed C-F in C=C(C)F 522.1, C-H in [C-]#[N+]C 400.8; ΔH 960.3 - 922.9 = 37.4 kJ/mol